**Tautomers (computed, gas phase, 298.15 K, ±0.4 to 1 kcal/mol)**

tautomer A: tautomer B; ΔH (A to B) (kcal/mol); ΔG (A to B) (kcal/mol); B at equilibrium (%)
CC(=O)C1C(Br)C1CO: CC(O)=C1C(Br)C1CO; 19.5; 19.6; <1
CC(=O)C1C(Br)C1CO: C=C(O)C1C(Br)C1CO; 13.5; 14.5; <1
CC(=O)C1C(CCO)C1NC(=O)c1cnncc1Nc1csnn1: CC(O)=C1C(CCO)C1NC(=O)C1C=NN=CC1=Nc1csnn1; 47.5; 47.5; <1
CC(=O)C1C(CCO)C1NC(=O)c1cnncc1Nc1csnn1: CC(O)=C1C(CCO)C1NC(=O)c1cnncc1Nc1csnn1; 18.2; 18.8; <1
CC(=O)C1C(CCO)C1NC(=O)c1cnncc1Nc1csnn1: CC(=O)C1C(CCO)C1NC(=O)C1C=NN=CC1=Nc1csnn1; 28.2; 28.1; <1
CC(=O)C1CC(CCO)CO1: C=C(O)C1CC(CCO)CO1; 11.8; 10.6; <1
CC(=O)C1CC(CCO)CO1: CC(O)=C1CC(CCO)CO1; 7.4; 5.9; <1
CC(=O)C1CC(Cl)CS1: CC(O)=C1CC(Cl)CS1; 9.9; 9.9; <1
CC(=O)C1CC(Cl)CS1: C=C(O)C1CC(Cl)CS1; 11.1; 12.1; <1